Distorted molecules, calculated positions (Å), relaxed positions (Å), forces (kJ/mol/Å, ±0.9) and work on the way back, half of force times distance (kJ/mol). Atoms in the order of the SMILES, hydrogens last

CC#C/C(Cc1ccc(OC)cc1)=N\C:

atom x y z x0 y0 z0 Fx Fy Fz work
C1 -0.850 -1.075 -3.899 -0.850 -1.075 -3.899 0.5 3.0 0.5 0.0
C2 -0.336 -0.041 -3.009 -0.336 -0.041 -3.009 -1.4 -2.4 -2.3 0.0
C3 0.098 0.814 -2.273 0.098 0.814 -2.273 0.5 0.4 0.4 0.0
C4 0.535 1.821 -1.337 0.535 1.821 -1.337 1.4 1.3 0.5 0.0
C5 -0.426 2.126 -0.214 -0.426 2.126 -0.214 1.7 -0.2 1.9 0.0
C6 -0.591 0.939 0.702 -0.591 0.939 0.702 -4.1 -3.2 0.0 0.0
C7 0.420 0.597 1.592 0.420 0.597 1.592 20.4 0.4 12.4 0.0
C8 0.311 -0.514 2.425 0.311 -0.514 2.425 275.3 -73.0 226.9 0.0
C9 -0.832 -1.305 2.364 -0.832 -1.305 2.364 15.4 -14.7 22.1 0.0
O10 -1.045 -2.411 3.130 -1.045 -2.411 3.130 0.0 1.0 -1.1 0.0
C11 -0.021 -2.766 4.036 -0.021 -2.766 4.036 -1.5 -3.7 2.5 0.0
C12 -1.854 -0.977 1.474 -1.854 -0.977 1.474 2.3 7.9 -5.5 0.0
C13 -1.728 0.132 0.653 -1.728 0.132 0.653 0.3 -0.2 1.7 0.0
N14 1.657 2.430 -1.378 1.657 2.430 -1.378 -0.5 1.2 0.9 0.0
C15 2.594 2.114 -2.436 2.594 2.114 -2.436 0.7 -3.0 -1.3 0.0
H16 -1.312 -0.627 -4.777 -1.312 -0.627 -4.777 -0.1 -0.4 -0.1 0.0
H17 -0.047 -1.729 -4.233 -0.047 -1.729 -4.233 0.8 -0.6 -0.2 0.0
H18 -1.598 -1.679 -3.390 -1.598 -1.679 -3.390 -0.7 -1.1 0.5 0.0
H19 -0.027 2.983 0.327 -0.027 2.983 0.327 -0.9 -0.9 -0.8 0.0
H20 -1.395 2.397 -0.637 -1.395 2.397 -0.637 0.0 0.4 0.3 0.0
H21 1.314 1.206 1.638 1.314 1.206 1.638 -1.8 0.0 -1.2 0.0
H22 1.277 -0.792 3.243 1.116 -0.746 3.106 -304.4 91.7 -260.6 44.5
H23 0.912 -2.984 3.513 0.912 -2.984 3.513 -0.5 -0.8 1.2 0.0
H24 0.152 -1.975 4.768 0.152 -1.975 4.768 0.1 -1.2 0.2 0.0
H25 -0.367 -3.659 4.545 -0.367 -3.659 4.545 -2.4 -1.8 -0.2 0.0
H26 -2.735 -1.601 1.443 -2.735 -1.601 1.443 0.5 -1.6 1.5 0.0
H27 -2.525 0.377 -0.036 -2.525 0.377 -0.036 -1.1 -0.2 -0.7 0.0
H28 2.829 3.032 -2.974 2.829 3.032 -2.974 -0.4 0.0 0.4 0.0
H29 3.520 1.763 -1.981 3.520 1.763 -1.981 -0.7 0.6 -0.3 0.0
H30 2.233 1.362 -3.142 2.233 1.362 -3.142 0.5 1.4 0.5 0.0

Sum of the work: 44.5 kJ/mol. Energy above the relaxed shape: 54.2 kJ/mol

OB(O)[C@@H]1C[C@H]1c1ccco1:

atom x y z x0 y0 z0 Fx Fy Fz work
O1 -1.335 -1.276 -2.734 -1.400 -1.273 -2.746 -105.0 -20.9 -167.3 4.4
B2 -0.016 -0.976 -2.425 -0.095 -1.006 -2.451 -447.5 -87.0 240.5 15.9
O3 0.715 -0.837 -3.478 0.771 -0.841 -3.499 379.9 78.0 -189.3 12.5
C4 0.213 -0.916 -0.861 0.317 -0.897 -0.962 676.3 240.5 -682.9 71.9
C5 -0.508 -1.579 0.053 -0.448 -1.692 0.077 -119.6 -1089.0 541.9 64.4
C6 -0.665 -0.257 0.071 -0.669 -0.220 -0.007 -262.9 717.4 2.3 13.7
C7 -0.049 0.611 1.098 -0.159 0.668 1.039 -912.9 392.0 -366.3 72.2
C8 -0.642 1.860 1.577 -0.609 1.843 1.548 195.4 -244.6 -97.3 6.7
C9 0.344 2.213 2.542 0.327 2.230 2.564 -77.3 80.2 51.3 1.9
C10 1.242 1.193 2.597 1.271 1.262 2.590 190.4 191.2 189.1 8.7
O11 0.983 0.301 1.655 0.994 0.297 1.666 493.8 -280.4 240.0 4.6
H12 -1.583 -1.339 -3.716 -1.552 -1.308 -3.691 93.7 23.3 228.9 4.7
H13 1.646 -0.644 -3.278 1.666 -0.653 -3.220 -48.7 -8.3 -32.6 -1.4
H14 1.306 -0.725 -0.733 1.353 -0.713 -0.709 -76.1 -30.5 65.3 -1.2
H15 0.047 -2.034 0.927 0.115 -2.052 0.924 -46.2 56.5 -88.7 -1.9
H16 -1.236 -2.338 -0.253 -1.241 -2.333 -0.278 -20.6 76.5 -4.7 0.3
H17 -1.570 0.123 -0.435 -1.599 0.112 -0.445 49.5 18.7 78.3 -1.2
H18 -1.525 2.400 1.206 -1.497 2.365 1.240 68.3 -55.0 29.6 2.4
H19 0.329 3.133 3.129 0.298 3.106 3.185 22.8 -55.7 -4.5 0.3
H20 2.171 1.075 3.158 2.160 1.108 3.173 -53.5 -2.9 -33.8 0.0

Sum of the work: 278.8 kJ/mol. Energy above the relaxed shape: 255.2 kJ/mol